Distorted molecules, computed positions (Å) and forces (eV/Å, ±0.009). Atoms in the order of the SMILES, hydrogens last

**N#C[C@](N)(CCl)OC(F)(F)F**

Energy above the relaxed shape: 1.241 eV

15
positions, forces
N -1.814 -1.101 -1.826 7.011 3.113 5.415
C -0.861 -0.687 -1.083 -9.128 -4.121 -6.982
C 0.179 -0.368 -0.191 1.935 0.898 0.448
N 1.294 0.030 -0.937 0.077 1.137 -1.957
C 0.561 -1.596 0.612 -0.485 1.173 1.562
Cl 1.932 -1.301 1.690 0.041 0.196 0.152
O -0.249 0.615 0.755 -0.509 0.626 2.327
C -1.015 1.697 0.425 1.249 -0.865 0.781
F -0.587 2.148 -0.708 -0.137 1.063 -2.306
F -0.825 2.720 1.293 -0.775 -1.657 -0.176
F -2.283 1.331 0.320 -0.031 0.819 0.385
H 1.094 0.819 -1.604 0.564 -1.216 1.321
H 2.082 0.167 -0.334 0.363 0.356 -0.021
H -0.284 -1.865 1.195 -0.628 -0.204 0.778
H 0.837 -2.421 0.058 0.452 -1.320 -1.730

**C=CC[C@H](O)[C@@H](O)c1ccco1**

Energy above the relaxed shape: 1.975 eV

24
positions, forces
C 3.330 0.353 0.729 10.265 1.809 -0.504
C 2.125 0.499 0.780 -11.031 1.420 0.011
C 1.107 -0.631 0.920 1.672 -1.655 1.288
C 0.569 -1.121 -0.388 -2.896 -0.713 -1.191
O 1.530 -1.567 -1.283 2.026 0.510 -0.491
C -0.368 -0.095 -1.244 5.205 3.207 5.457
O -0.721 -0.643 -2.347 -3.722 -1.015 -3.484
C -1.453 0.411 -0.376 -3.488 -1.957 -0.532
C -2.752 -0.092 -0.293 -0.881 0.492 -0.610
C -3.429 0.749 0.709 1.641 -0.293 -0.821
C -2.471 1.623 1.140 -2.104 -2.112 -0.740
O -1.342 1.388 0.533 3.718 0.572 -1.203
H 3.889 -0.519 0.930 0.088 -1.276 0.056
H 4.053 1.231 0.567 -1.302 -1.164 0.195
H 1.564 1.467 0.641 1.165 -0.750 0.051
H 1.684 -1.553 1.359 -1.130 1.566 -0.503
H 0.255 -0.390 1.572 0.462 0.056 -0.069
H -0.099 -2.051 -0.246 0.810 1.423 0.130
H 2.287 -0.928 -1.275 -0.951 -0.773 0.009
H 0.372 0.803 -1.409 -1.054 -1.013 0.181
H -0.051 -1.176 -2.715 1.409 -0.875 -0.319
H -3.276 -0.818 -1.006 1.187 1.110 1.363
H -4.422 0.722 1.058 -0.878 -0.180 0.141
H -2.406 2.340 1.865 -0.209 1.613 1.584

**C#CCCCCC(C)=O**

Energy above the relaxed shape: 4.182 eV

21
positions, forces
C -1.227 -2.061 -3.461 2.904 4.195 1.825
C -0.583 -1.130 -3.020 -1.592 -3.009 -0.893
C 0.251 -0.132 -2.536 -1.835 4.688 1.798
C -0.108 0.466 -1.131 -0.819 0.616 2.269
C 0.126 -0.535 -0.030 -1.309 -6.590 -2.080
C -0.286 -0.320 1.377 6.222 0.969 -1.062
C 0.745 0.740 1.907 -16.032 -3.324 8.589
C 0.134 1.373 3.297 5.296 6.245 -5.341
O 1.656 1.116 1.492 14.111 4.751 -7.178
H -1.783 -2.808 -3.749 -2.538 -3.382 -1.433
H 0.114 0.755 -3.155 0.375 -0.056 -0.527
H 1.242 -0.328 -2.462 3.026 -1.090 -0.295
H -1.193 0.731 -1.015 0.768 -0.058 -0.694
H 0.454 1.377 -0.736 -0.347 -0.768 -1.634
H 1.058 -1.046 -0.053 1.750 0.708 -0.062
H -0.372 -1.608 -0.443 0.165 2.555 0.975
H -0.148 -1.036 2.140 -0.085 -1.743 0.118
H -1.203 -0.009 1.338 -5.311 2.251 0.726
H -0.659 2.006 2.955 -0.722 0.037 0.302
H 1.036 2.055 3.648 -2.075 -1.535 -0.106
H -0.048 0.586 3.782 -1.956 -5.458 4.703

**C#CCN(C(=O)O)c1ccc(C(F)(F)F)cc1**

Energy above the relaxed shape: 2.908 eV

25
positions, forces
C -1.278 3.852 -0.493 -0.041 0.035 0.019
C -0.407 3.097 -0.840 0.049 -0.039 -0.018
C 0.645 2.164 -1.254 -0.024 0.060 0.021
N 1.088 1.268 -0.187 -0.171 0.103 -0.142
C 1.989 1.708 0.746 0.039 0.040 0.010
O 2.351 1.108 1.729 -0.011 -0.031 -0.043
O 2.453 2.939 0.430 0.009 -0.042 0.044
C 0.416 0.031 -0.015 0.584 1.567 -0.230
C -0.927 -0.073 -0.372 -0.174 0.053 -0.099
C -1.590 -1.288 -0.251 -1.548 0.318 -0.498
C -0.918 -2.398 0.237 -6.985 0.885 -2.218
C -1.611 -3.721 0.343 0.513 -0.437 0.234
F -1.242 -4.392 1.439 -0.047 0.091 -0.073
F -1.331 -4.514 -0.705 -0.019 0.152 0.057
F -2.942 -3.591 0.383 0.231 0.162 -0.031
C 0.266 -2.037 0.480 7.162 -12.523 5.320
C 1.092 -1.092 0.467 2.478 7.104 -1.076
H -2.041 4.523 -0.182 0.009 -0.007 -0.005
H 0.285 1.540 -2.070 -0.002 -0.006 -0.003
H 1.503 2.722 -1.615 0.010 0.009 -0.010
H 3.067 3.160 1.139 -0.017 -0.003 -0.021
H -1.471 0.793 -0.720 0.019 -0.013 0.013
H -2.633 -1.360 -0.520 -0.117 0.180 -0.082
H 0.949 -3.162 0.971 -1.786 2.846 -1.284
H 2.129 -1.014 0.748 -0.159 -0.504 0.115

**COC(=O)CC(=O)CCF**

Energy above the relaxed shape: 0.491 eV

19
positions, forces
C 0.269 -3.517 -0.524 0.273 -1.572 -0.111
O 0.339 -2.243 -1.140 0.617 -0.709 -0.794
C -0.174 -1.264 -0.464 -2.225 0.019 4.693
O -0.706 -1.418 0.679 1.516 0.477 -3.323
C -0.085 0.047 -1.142 0.811 -1.008 -2.251
C -0.608 1.171 -0.394 -1.816 4.099 0.851
O -1.470 1.959 -0.847 1.805 -2.213 0.690
C 0.022 1.509 0.982 1.176 -0.717 -2.072
C 0.167 2.963 1.221 -0.656 0.980 -0.862
F 1.100 3.534 0.335 -0.133 -0.463 0.560
H 0.767 -4.237 -1.186 -0.117 0.524 -0.068
H -0.747 -3.865 -0.385 -0.236 0.332 -0.003
H 0.777 -3.583 0.431 0.030 0.526 0.145
H 0.984 0.206 -1.404 -0.508 0.114 0.276
H -0.597 -0.030 -2.117 0.092 0.051 0.390
H -0.622 1.070 1.689 -0.610 -0.590 1.135
H 1.023 1.035 1.025 -0.554 0.064 0.248
H -0.764 3.496 1.036 -0.077 -0.134 -0.043
H 0.447 3.148 2.235 0.613 0.220 0.539

**C=C(C)/C=C\C(=O)OCc1cccs1**

Energy above the relaxed shape: 1.419 eV

26
positions, forces
C -3.240 1.652 -2.345 -4.222 3.259 -3.031
C -2.355 1.030 -1.683 3.332 -2.463 2.765
C -1.877 1.530 -0.325 2.297 1.408 -4.174
C -1.776 -0.163 -2.291 -0.341 -0.184 -1.309
C -0.937 -1.083 -1.785 -0.245 -1.214 -3.360
C -0.510 -1.317 -0.452 -0.195 0.358 1.415
O -1.196 -1.078 0.515 0.359 -0.287 0.526
O 0.716 -1.854 -0.393 -1.003 0.431 -2.457
C 1.243 -2.109 0.838 1.047 -1.095 1.480
C 1.783 -0.902 1.502 5.951 -1.934 -1.197
C 3.261 -0.737 1.581 -5.322 2.500 1.147
C 3.468 0.525 2.250 3.609 -1.789 -0.497
C 2.390 1.166 2.695 -1.653 -0.451 -0.576
S 0.963 0.307 2.192 -1.170 2.288 1.507
H -3.614 1.340 -3.344 0.455 0.080 0.805
H -3.707 2.587 -1.973 0.347 -0.736 -0.176
H -0.766 1.514 -0.322 -0.625 -0.037 0.170
H -2.175 2.545 -0.305 -0.356 1.008 0.572
H -2.219 0.969 0.420 -1.405 -2.071 3.095
H -2.063 -0.295 -3.392 0.503 0.144 1.681
H -0.627 -1.861 -2.537 -0.050 0.837 0.991
H 2.056 -2.845 0.601 -0.627 0.734 0.747
H 0.504 -2.535 1.495 -0.389 -0.585 0.104
H 3.945 -1.424 1.196 0.940 -0.761 -0.463
H 4.507 0.870 2.448 -0.945 -0.078 -0.121
H 2.369 2.088 3.209 -0.293 0.638 0.357

**COc1ccc([C@H](Br)CCc2cccs2)cc1**

Energy above the relaxed shape: 0.677 eV

32
positions, forces
C 4.218 2.240 1.006 -1.855 -0.355 1.732
O 3.946 1.361 -0.058 2.767 2.053 -0.189
C 2.908 0.610 -0.001 -3.609 -3.328 -1.715
C 1.922 0.545 0.994 1.967 1.683 1.227
C 0.882 -0.335 0.958 -1.919 -0.480 -0.366
C 0.636 -1.130 -0.180 0.304 -0.291 1.008
C -0.553 -2.038 -0.233 0.028 0.718 0.110
Br -0.043 -3.901 -0.095 0.140 -0.428 0.006
C -1.386 -1.834 -1.472 0.619 0.838 -0.548
C -1.875 -0.369 -1.609 0.174 -1.045 -2.486
C -2.676 0.111 -0.498 -0.589 -0.305 0.331
C -2.363 1.112 0.335 -1.809 0.498 1.740
C -3.372 1.296 1.370 0.446 0.564 0.518
C -4.406 0.400 1.318 1.786 0.244 -1.432
S -4.160 -0.640 -0.040 -0.284 -0.324 0.011
C 1.574 -1.133 -1.200 1.692 2.110 0.947
C 2.701 -0.253 -1.133 -1.366 -0.532 1.374
H 5.079 2.823 0.799 0.924 -0.002 -0.289
H 4.282 1.653 1.966 0.339 0.661 -0.867
H 3.385 2.964 1.152 0.304 -0.440 -0.199
H 2.071 1.201 1.871 -0.361 -0.521 -0.460
H 0.137 -0.304 1.781 0.625 -0.198 -0.658
H -1.166 -1.862 0.642 -0.121 -0.029 0.181
H -0.834 -2.118 -2.376 0.122 0.186 0.200
H -2.213 -2.489 -1.452 -1.119 -0.742 0.170
H -1.024 0.282 -1.816 0.033 0.086 0.412
H -2.452 -0.336 -2.574 0.264 -0.034 0.836
H -1.512 1.725 0.246 0.886 0.514 -0.113
H -3.305 2.072 2.152 -0.012 -0.520 -0.568
H -5.245 0.290 1.937 -0.833 -0.047 0.629
H 1.467 -1.795 -2.012 -0.029 -0.574 -0.902
H 3.450 -0.279 -1.882 0.488 0.041 -0.638

**C=C[C@H](OC/C=C\[S@@](C)=O)C(N)=O**

Energy above the relaxed shape: 7.801 eV

26
positions, forces
C 1.130 0.102 2.884 -3.885 1.560 -7.503
C 1.884 0.635 1.871 2.250 0.238 2.888
C 1.659 1.176 0.461 -1.898 3.585 3.485
O 0.317 0.848 0.287 -1.572 1.454 -2.857
C -0.268 1.554 -0.901 -2.450 3.513 8.900
C -1.641 1.207 -1.011 -0.179 0.352 -4.062
C -2.153 0.020 -0.885 0.892 -1.671 2.927
S -1.641 -1.300 0.173 4.631 -2.983 -4.286
C -2.840 -2.577 -0.248 2.932 7.949 15.053
O -0.393 -2.019 -0.769 -2.374 2.208 2.634
C 2.632 0.699 -0.507 -3.615 -5.361 0.141
N 2.241 -0.496 -1.009 1.494 -3.371 -4.439
O 3.731 1.027 -0.488 6.242 3.407 -0.526
H 0.044 -0.086 2.573 1.468 -0.017 1.159
H 1.531 -0.201 3.733 1.614 -1.085 3.676
H 2.866 0.832 2.344 0.081 0.012 -1.264
H 1.842 2.382 0.496 -0.590 -2.491 0.091
H -0.363 2.708 -0.711 0.871 -1.530 0.349
H 0.335 1.519 -1.627 4.126 -1.108 -6.095
H -2.228 1.730 -1.822 0.800 0.254 1.293
H -3.091 0.014 -1.208 -4.043 -1.040 -1.283
H -3.203 -2.493 -1.007 -6.129 0.265 -15.947
H -2.651 -3.267 0.391 1.082 -5.197 2.927
H -3.663 -1.877 0.371 0.761 -2.070 -0.898
H 2.796 -1.141 -1.800 -1.319 2.994 3.095
H 1.327 -0.891 -0.958 -1.192 0.130 0.548